Enthalpies of isomers, calculated (gas phase, 298.15 K, machine-learned potential, ±0.2 kcal/mol)

**C5H9FO3S**

isomer	enthalpy above the lowest of these (kcal/mol)
CS(=O)(=O)C/C(O)=C/CF	0.0
CS(=O)(=O)C/C(O)=C\CF	0.6

**C11H12BrN**

isomer	enthalpy above the lowest of these (kcal/mol)
Nc1ccc([C@H]2C[C@@H]2/C=C\Br)cc1	0.0
Nc1ccc([C@H]2C[C@H]2/C=C\Br)cc1	0.3
Nc1ccc([C@H]2C[C@H]2/C=C/Br)cc1	1.2
Nc1ccc([C@H]2C[C@@H]2/C=C/Br)cc1	2.0